# Computed conformers of COC(=O)c1c(Br)ccc2ccccc12 (gas phase, atoms numbered as in the SMILES, hydrogens last, from a machine-learned potential, ±0.4 kJ/mol)

conformer	shape	relative energy (kJ/mol)
1	C1-O2-C3-O4 4°; O2-C3-C5-C6 70°	0.00
2	C1-O2-C3-O4 4°; O2-C3-C5-C6 75°	0.03
3	C1-O2-C3-O4 -180°; O2-C3-C5-C6 89°	20.31